## Computed reaction thermochemistry (gas phase, 298.15 K, from a machine-learned potential, ±3 kJ/mol)

reaction: type | ΔH (kJ/mol)
CS(=O)(=O)OC=CC#N + Br (hydrogen bromide) = CS(=O)(=O)OC(Br)CC#N: addition of hydrogen bromide to the C=C bond | -62.8
CS(=O)(=O)OC=CC#N + Cl (hydrogen chloride) = CS(=O)(=O)OCC(Cl)C#N: addition of hydrogen chloride to the C=C bond | -35.1
CS(=O)(=O)OC=CC#N + C (methane) = C=COS(C)(=O)=O + CC#N (acetonitrile): exchange of groups with methane | 9.2
CS(=O)(=O)OC=CC#N + C (methane) = C#N (hydrogen cyanide) + CC=COS(C)(=O)=O: exchange of groups with methane | 27.6
CC(=O)OCC=NCC(N)=O + ClCl (chlorine) = CC(=O)OC(Cl)C=NCC(N)=O + Cl (hydrogen chloride): chlorination of a saturated carbon | -112.0
CC(=O)OCC=NCC(N)=O + C (methane) = CC (ethane) + NC(=O)CN=CCOC=O: exchange of groups with methane | 45.2
CC(=O)OCC=NCC(N)=O + O (water) = CC(=O)OCC=NCC(=O)O + N (ammonia): hydrolysis of the C(=O)-N bond | 22.8
CC(=O)OCC=NCC(N)=O + C (methane) = CC(N)=O (acetamide) + CN=CCOC(C)=O: exchange of groups with methane | 28.3
C#CCc1cccc([Si](C)(C)C)c1 + O[N+](=O)[O-] (nitric acid) = C#CCc1cc([N+](=O)[O-])cc([Si](C)(C)C)c1 + O (water): nitration of the aromatic ring with nitric acid | -128.4
C#CCc1cccc([Si](C)(C)C)c1 + C (methane) = C#C (acetylene) + CCc1cccc([Si](C)(C)C)c1: exchange of groups with methane | 25.2
C#CCc1cccc([Si](C)(C)C)c1 + ClCl (chlorine) = C#CCc1cc([Si](C)(C)C)ccc1Cl + Cl (hydrogen chloride): chlorination of the aromatic ring | -128.6
C#CCc1cccc([Si](C)(C)C)c1 + C (methane) = C#CC (propyne) + Cc1cccc([Si](C)(C)C)c1: exchange of groups with methane | 4.3
O=C(Nc1cncnc1)c1cccc2c1NCCC2 + ClCl (chlorine) = O=C(Nc1cnc(Cl)nc1)c1cccc2c1NCCC2 + Cl (hydrogen chloride): chlorination of the aromatic ring | -123.3
O=C(Nc1cncnc1)c1cccc2c1NCCC2 + O[N+](=O)[O-] (nitric acid) = O=C(Nc1cncnc1[N+](=O)[O-])c1cccc2c1NCCC2 + O (water): nitration of the aromatic ring with nitric acid | -117.7
O=C(Nc1cncnc1)c1cccc2c1NCCC2 + ClCl (chlorine) = O=C(Nc1cncnc1)c1cccc2c1NC(Cl)CC2 + Cl (hydrogen chloride): chlorination of a saturated carbon | -145.2
O=C(Nc1cncnc1)c1cccc2c1NCCC2 + ClCl (chlorine) = O=C(Nc1cncnc1)c1c(Cl)ccc2c1NCCC2 + Cl (hydrogen chloride): chlorination of the aromatic ring | -111.5
FCC=NCc1ccccc1 + O[N+](=O)[O-] (nitric acid) = O=[N+]([O-])c1cccc(CN=CCF)c1 + O (water): nitration of the aromatic ring with nitric acid | -128.3
FCC=NCc1ccccc1 + ClCl (chlorine) = FC(Cl)C=NCc1ccccc1 + Cl (hydrogen chloride): chlorination of a saturated carbon | -126.8
FCC=NCc1ccccc1 + C (methane) = CC=NCc1ccccc1 + CF (fluoromethane): exchange of groups with methane | 10.7
FCC=NCc1ccccc1 + ClCl (chlorine) = FCC=NC(Cl)c1ccccc1 + Cl (hydrogen chloride): chlorination of a saturated carbon | -123.6
C=COCC(=C)S(C)(=O)=O + Cl (hydrogen chloride) = C=C(COC(C)Cl)S(C)(=O)=O: addition of hydrogen chloride to the C=C bond | -75.8
C=COCC(=C)S(C)(=O)=O + O (water) = C=COCC(CO)S(C)(=O)=O: addition of water to the C=C bond | -44.1
C=COCC(=C)S(C)(=O)=O + C (methane) = C=COCC + C=CS(C)(=O)=O: exchange of groups with methane | 19.3
C=COCC(=C)S(C)(=O)=O + C=CC=C (1,3-butadiene) = C=COCC1(S(C)(=O)=O)CC=CCC1: Diels-Alder reaction with 1,3-butadiene | -178.8
CS(=O)CO[SiH2]c1cccs1 + ClCl (chlorine) = CS(=O)C(Cl)O[SiH2]c1cccs1 + Cl (hydrogen chloride): chlorination of a saturated carbon | -124.2
CS(=O)CO[SiH2]c1cccs1 + O[N+](=O)[O-] (nitric acid) = CS(=O)CO[SiH2]c1sccc1[N+](=O)[O-] + O (water): nitration of the aromatic ring with nitric acid | -129.7
CS(=O)CO[SiH2]c1cccs1 + ClCl (chlorine) = O=S(CCl)CO[SiH2]c1cccs1 + Cl (hydrogen chloride): chlorination of a saturated carbon | -92.2
CS(=O)CO[SiH2]c1cccs1 + O[N+](=O)[O-] (nitric acid) = CS(=O)CO[SiH2]c1cc([N+](=O)[O-])cs1 + O (water): nitration of the aromatic ring with nitric acid | -120.7
C=C(C)C(Cl)CS(C)(=O)=O + Br (hydrogen bromide) = CC(C)(Br)C(Cl)CS(C)(=O)=O: addition of hydrogen bromide to the C=C bond | -75.8
C=C(C)C(Cl)CS(C)(=O)=O + ClCl (chlorine) = C=C(C)C(Cl)C(Cl)S(C)(=O)=O + Cl (hydrogen chloride): chlorination of a saturated carbon | -95.1
C=C(C)C(Cl)CS(C)(=O)=O + Br (hydrogen bromide) = CC(CBr)C(Cl)CS(C)(=O)=O: addition of hydrogen bromide to the C=C bond | -63.3
C=C(C)C(Cl)CS(C)(=O)=O + [H][H] (hydrogen) = CC(C)C(Cl)CS(C)(=O)=O: hydrogenation of the C=C bond | -124.5